Geometry (calculated, gas phase, Å, at the energy minimum)

21
C7H12N2
C 1.109 1.375 0.764
H 1.463 -1.290 0.860
H 1.883 -0.305 -2.013
N -0.441 0.846 -1.057
C 2.253 -0.678 -1.058
C 1.095 -0.924 -0.101
N 1.752 2.212 1.239
H 2.799 -1.600 -1.248
H 2.953 0.051 -0.652
H -1.558 2.280 0.121
H -1.088 0.645 1.882
H -1.850 -1.455 -0.216
C -1.783 -1.095 0.810
C -1.595 1.242 -0.215
C 0.275 0.332 0.133
H -1.250 -1.837 1.403
H 0.023 1.599 -1.548
H 0.426 -1.677 -0.513
H -2.795 -1.012 1.206
C -1.105 0.258 0.866
H -2.564 1.032 -0.666

Structure: CC[C@@]1(C#N)NC[C@H]1C

41
C11H20F2N4O3S
H 1.596 2.044 3.047
C -2.711 1.766 -1.454
C -1.188 -0.437 -0.295
H 0.161 -1.536 -2.468
H 2.479 3.020 2.102
H 2.660 -0.265 3.159
H -3.518 1.640 -0.741
H -0.201 -2.370 1.272
C 1.281 0.061 -0.483
F -1.520 2.688 0.342
H -3.428 -0.198 1.662
H 3.394 1.143 0.935
C 2.449 1.075 1.481
N -1.828 -0.542 0.805
H 2.254 -0.387 -0.670
H -3.106 2.042 -2.433
H 0.779 -1.366 2.939
C 0.214 -1.008 -0.375
C -1.736 2.822 -0.994
H 1.350 -2.398 -1.519
H 1.465 -2.374 0.684
C 1.284 1.119 0.528
N 0.971 -0.867 2.086
O -3.043 -0.723 -2.113
H 0.343 1.291 1.030
C 0.317 -2.041 -1.518
N 2.462 2.098 2.522
C 2.340 -0.337 2.121
H 3.032 -1.017 1.608
H -0.514 -3.890 -2.246
H -1.675 -2.900 -1.378
F -2.309 4.041 -1.178
H -0.446 -3.807 -0.492
O -3.128 -0.061 0.760
N 1.176 1.472 -0.898
S -1.978 0.184 -1.813
H -0.773 2.789 -1.497
O -0.955 0.432 -2.782
C 0.617 -1.727 0.957
H 2.067 1.747 -1.300
C -0.635 -3.224 -1.393

Structure: CC[C@@]1(/C(=N/O)S(=O)(=O)CC(F)F)CNC[C@H](N)[C@H]2N[C@@H]21

40
C13H23NO2S
H -3.281 -0.699 3.474
H -0.822 -1.346 -2.115
H 1.928 0.465 1.205
H 0.719 0.326 -4.973
C -2.602 -0.276 2.735
H -2.075 -1.836 1.319
O -0.495 0.754 2.501
C 0.238 1.389 -1.702
O -1.739 0.057 -0.276
H 0.220 -2.763 -2.302
H 0.369 2.418 -1.358
H -2.003 -2.901 3.588
H 0.969 2.153 -3.552
C 0.610 0.490 -0.513
H 2.691 2.387 -1.051
H 0.482 -0.929 1.820
C -1.632 -1.314 2.165
N 0.560 -1.245 -3.665
H -1.361 0.479 4.354
C -1.658 0.750 3.338
H -2.065 1.759 3.351
C 1.649 1.152 0.406
H -0.703 -1.809 4.065
H 2.036 0.949 -2.859
H 3.420 0.801 -0.800
C -0.643 0.051 0.248
C -0.479 -0.432 1.691
H 1.157 1.997 0.892
C 2.910 1.625 -0.305
H -0.828 1.266 -1.889
S 1.289 -1.156 -0.974
H -3.179 0.170 1.929
H -0.429 -3.001 2.797
H 3.598 2.060 0.420
C 0.349 0.165 -3.961
C 0.987 1.197 -3.023
C -1.165 -2.314 3.215
C 0.191 -1.676 -2.351
H -0.730 0.339 -3.987
H 1.518 -1.503 -3.856

Structure: CC[C@@]1(C(=O)[C@H]2OCC[C@@H]2C)CCCNCS1